**Bonds broken and formed (computed, gas phase, 298.15 K, bond dissociation enthalpies in kcal/mol, from a machine-learned potential, ±0.5 kcal/mol)**

CC#CN=CC=CC(C)C + Br (hydrogen bromide) -> CBr (bromomethane) + C#CN=CC=CC(C)C; broken C-C in CC#CN=CC=CC(C)C 113.1, Br-H in Br (hydrogen bromide) 87.2; formed C-Br in CBr (bromomethane) 70.2, C-H in C#CN=CC=CC(C)C 121.4; ΔH 200.3 - 191.6 = 8.7 kcal/mol